Calculated bonds broken and formed (isolated molecules, 298.15 K, bond dissociation enthalpies in kcal/mol, machine-learned potential, ±0.5 kcal/mol)

Cc1ccc(C(N)=O)[nH]1 + OO → NC(=O)c1ccc(O)[nH]1 + CO: ΔH -46.3 kcal/mol
  broken: C-C in Cc1ccc(C(N)=O)[nH]1 111.6, O-O in OO 50.1
  formed: C-O in NC(=O)c1ccc(O)[nH]1 116.2, C-O in CO 91.8

Cc1ccc(N)[nH]1 + O → CO + Nc1ccc[nH]1: ΔH 17.9 kcal/mol
  broken: C-C in Cc1ccc(N)[nH]1 110.6, O-H in O 118.6
  formed: C-O in CO 91.8, C-H in Nc1ccc[nH]1 119.5